Relaxed molecules: calculated positions (bohr); atoms in the order of the SMILES, hydrogens last

NC(=O)NC(=O)Nc1cccs1

Positions:
N1 4.464 0.664 -6.399
C2 3.311 0.416 -4.101
O3 4.494 0.008 -2.167
N4 0.714 0.597 -4.197
C5 -1.034 0.371 -2.208
O6 -3.276 0.535 -2.664
N7 -0.017 -0.015 0.096
C8 -1.431 -0.294 2.299
C9 -0.417 -0.684 4.645
C10 -2.312 -0.914 6.533
C11 -4.692 -0.696 5.571
S12 -4.687 -0.209 2.362
H13 3.585 1.577 -7.808
H14 6.350 0.844 -6.315
H15 -0.155 0.778 -5.878
H16 1.896 -0.152 0.174
H17 1.589 -0.797 4.987
H18 -1.914 -1.230 8.507
H19 -6.463 -0.793 6.566

Bonds of each atom but hydrogen, with their lengths:
N1: C2 2.583, H13 1.895, H14 1.896
C2: N1 2.583, O3 2.304, N4 2.605
O3: C2 2.304
N4: C2 2.605, C5 2.658, H15 1.901
C5: N4 2.658, O6 2.294, N7 2.548
O6: C5 2.294
N7: C5 2.548, C8 2.633, H16 1.919
C8: N7 2.633, C9 2.585, S12 3.258
C9: C8 2.585, C10 2.685, H17 2.038
C10: C9 2.685, C11 2.576, H18 2.038
C11: C10 2.576, S12 3.246, H19 2.034
S12: C8 3.258, C11 3.246

NC[C@H]1N[C@@H]1c1ccc(C(F)(F)F)cc1

Positions:
N1 2.904 2.646 7.966
C2 1.150 3.069 5.884
C3 1.192 1.082 3.849
N4 -0.103 -1.332 4.272
C5 -1.132 0.460 2.406
C6 -1.019 -0.294 -0.291
C7 -2.359 1.093 -2.092
C8 -2.216 0.465 -4.632
C9 -0.726 -1.567 -5.388
C10 -0.607 -2.203 -8.143
F11 -2.892 -2.789 -9.071
F12 0.913 -4.161 -8.618
F13 0.241 -0.247 -9.516
C14 0.606 -2.966 -3.613
C15 0.454 -2.331 -1.070
H16 2.637 0.908 8.718
H17 4.707 2.691 7.334
H18 1.574 4.910 5.060
H19 -0.760 3.185 6.659
H20 2.972 0.860 2.858
H21 -1.148 -1.229 5.876
H22 -2.813 1.501 2.946
H23 -3.519 2.669 -1.501
H24 -3.256 1.543 -6.020
H25 1.746 -4.549 -4.211
H26 1.454 -3.422 0.337

Bonds of each atom but hydrogen, with their lengths:
N1: C2 2.755, H16 1.912, H17 1.911
C2: N1 2.755, C3 2.844, H18 2.061, H19 2.065
C3: C2 2.844, N4 2.772, C5 2.805, H20 2.049
N4: C3 2.772, C5 2.784, H21 1.917
C5: C3 2.805, N4 2.784, C6 2.803, H22 2.050
C6: C5 2.803, C7 2.639, C15 2.632
C7: C6 2.639, C8 2.620, H23 2.044
C8: C7 2.620, C9 2.631, H24 2.042
C9: C8 2.631, C10 2.830, C14 2.623
C10: C9 2.830, F11 2.535, F12 2.524, F13 2.536
F11: C10 2.535
F12: C10 2.524
F13: C10 2.536
C14: C9 2.623, C15 2.625, H25 2.040
C15: C6 2.632, C14 2.625, H26 2.042

CC(=O)CC/C=C\C1CCC1

Positions:
C1 -0.718 6.554 -1.517
C2 -0.200 4.428 0.302
O3 -1.861 3.034 1.035
C4 2.505 4.151 1.210
C5 3.161 1.450 1.979
C6 3.417 -0.231 -0.288
C7 1.824 -2.052 -1.017
C8 -0.551 -2.860 0.244
C9 -3.009 -2.887 -1.351
C10 -3.788 -5.327 0.043
C11 -0.977 -5.721 0.712
H12 0.151 6.100 -3.331
H13 0.144 8.302 -0.850
H14 -2.738 6.799 -1.763
H15 3.790 4.847 -0.246
H16 2.701 5.437 2.820
H17 4.949 1.479 3.010
H18 1.717 0.753 3.264
H19 5.060 0.127 -1.466
H20 2.277 -3.080 -2.737
H21 -0.893 -1.799 1.971
H22 -2.578 -3.269 -3.330
H23 -4.221 -1.233 -1.217
H24 -4.738 -6.796 -1.035
H25 -4.899 -4.899 1.720
H26 -0.021 -6.835 -0.735
H27 -0.497 -6.471 2.565

Bonds of each atom but hydrogen, with their lengths:
C1: C2 2.846, H12 2.062, H13 2.060, H14 2.050
C2: C1 2.846, O3 2.289, C4 2.867
O3: C2 2.289
C4: C2 2.867, C5 2.884, H15 2.063, H16 2.070
C5: C4 2.884, C6 2.834, H17 2.064, H18 2.055
C6: C5 2.834, C7 2.527, H19 2.053
C7: C6 2.527, C8 2.808, H20 2.054
C8: C7 2.808, C9 2.930, C11 2.930, H21 2.056
C9: C8 2.930, C10 2.916, H22 2.061, H23 2.055
C10: C9 2.916, C11 2.916, H24 2.055, H25 2.057
C11: C8 2.930, C10 2.916, H26 2.061, H27 2.056